Conformers (calculated, isolated molecules, atoms numbered as in the SMILES, hydrogens last, from a machine-learned potential, ±0.1 kcal/mol)

CN(/C=C/CCl)C[S@](C)=O

conformer: shape | relative energy (kcal/mol)
1: C1-N2-C3-C4 1°; C3-C4-C5-Cl6 106°; C1-N2-C7-S8 69°; N2-C7-S8-C9 55° | 0.00
2: C1-N2-C3-C4 0°; C3-C4-C5-Cl6 -107°; C1-N2-C7-S8 70°; N2-C7-S8-C9 56° | 0.28
3: C1-N2-C3-C4 -5°; C3-C4-C5-Cl6 108°; C1-N2-C7-S8 -74°; N2-C7-S8-C9 179° | 0.37
4: C1-N2-C3-C4 -6°; C3-C4-C5-Cl6 -112°; C1-N2-C7-S8 -72°; N2-C7-S8-C9 180° | 0.72
5: C1-N2-C3-C4 157°; C3-C4-C5-Cl6 -108°; C1-N2-C7-S8 -78°; N2-C7-S8-C9 180° | 0.86

NS(=O)(=O)[C@H](c1cnccn1)c1cnncn1

1: H18-N1-S2-O3 173°; N1-S2-C5-C6 61°; S2-C5-C6-C7 87°; S2-C5-C12-C13 -146°; hydrogen bond N1-H···N17 2.20 Å | 0.00
2: H18-N1-S2-O3 131°; N1-S2-C5-C6 -179°; S2-C5-C6-C7 83°; S2-C5-C12-C13 58° | 0.87
3: H18-N1-S2-O3 169°; N1-S2-C5-C6 73°; S2-C5-C6-C7 142°; S2-C5-C12-C13 -68° | 1.50
4: H18-N1-S2-O3 131°; N1-S2-C5-C6 -63°; S2-C5-C6-C7 92°; S2-C5-C12-C13 59° | 1.59
5: H18-N1-S2-O3 -133°; N1-S2-C5-C6 -53°; S2-C5-C6-C7 -61°; S2-C5-C12-C13 -79° | 1.59

CC[C@H](c1ccccc1)N(C)C

1: C1-C2-C3-C4 -54°; C2-C3-C4-C5 -69°; C2-C3-N10-C11 -54° | 0.00
2: C1-C2-C3-C4 -62°; C2-C3-C4-C5 135°; C2-C3-N10-C11 -166° | 0.80
3: C1-C2-C3-C4 -174°; C2-C3-C4-C5 -46°; C2-C3-N10-C11 -166° | 0.91
4: C1-C2-C3-C4 -68°; C2-C3-C4-C5 -19°; C2-C3-N10-C11 -67° | 2.21
5: C1-C2-C3-C4 -141°; C2-C3-C4-C5 -73°; C2-C3-N10-C11 -54° | 2.33

CS[C@H]1CCC[C@H]1CCCC1CCCC1

1: C1-S2-C3-C4 73°; C6-C7-C8-C9 179°; C7-C8-C9-C10 178°; C8-C9-C10-C11 180°; C9-C10-C11-C12 179° | 0.00
2: C1-S2-C3-C4 72°; C6-C7-C8-C9 178°; C7-C8-C9-C10 56°; C8-C9-C10-C11 57°; C9-C10-C11-C12 177° | 0.53
3: C1-S2-C3-C4 74°; C6-C7-C8-C9 176°; C7-C8-C9-C10 60°; C8-C9-C10-C11 178°; C9-C10-C11-C12 -65° | 0.71
4: C1-S2-C3-C4 70°; C6-C7-C8-C9 -62°; C7-C8-C9-C10 -62°; C8-C9-C10-C11 -175°; C9-C10-C11-C12 -178° | 1.21
5: C1-S2-C3-C4 68°; C6-C7-C8-C9 -62°; C7-C8-C9-C10 -55°; C8-C9-C10-C11 -56°; C9-C10-C11-C12 -177° | 1.71

C[C@H](O)C(=O)OCCl

1: C1-C2-O3-H13 -110°; C1-C2-C4-O5 111°; C2-C4-O6-C7 175°; C4-O6-C7-Cl8 -83°; hydrogen bond O3-H···O5 2.09 Å | 0.00
2: C1-C2-O3-H13 -134°; C1-C2-C4-O5 125°; C2-C4-O6-C7 -176°; C4-O6-C7-Cl8 84°; hydrogen bond O3-H···O5 2.09 Å | 0.17
3: C1-C2-O3-H13 -129°; C1-C2-C4-O5 124°; C2-C4-O6-C7 -179°; C4-O6-C7-Cl8 179°; hydrogen bond O3-H···O5 2.08 Å | 1.73
4: C1-C2-O3-H13 -69°; C1-C2-C4-O5 -86°; C2-C4-O6-C7 -173°; C4-O6-C7-Cl8 85° | 2.02
5: C1-C2-O3-H13 -171°; C1-C2-C4-O5 -31°; C2-C4-O6-C7 175°; C4-O6-C7-Cl8 -85° | 2.09

CP(C)[C@H]1C[C@]2(NO)[C@H](C[C@@H]2OCCO)N[C@H]1/C=N\O

1: C1-P2-C4-C5 -27°; C5-C6-N7-O8 48°; C6-N7-O8-H31 128°; C10-C11-O12-C13 179°; C11-O12-C13-C14 -174°; P2 on C4 equatorial; N7 on C6 axial; C11 on C6 equatorial; C10 on C9 equatorial; C18 on C17 axial; hydrogen bond N16-H···O20 2.27 Å | 0.00
2: C1-P2-C4-C5 170°; C5-C6-N7-O8 50°; C6-N7-O8-H31 122°; C10-C11-O12-C13 -179°; C11-O12-C13-C14 -98°; P2 on C4 equatorial; N7 on C6 axial; C11 on C6 equatorial; C10 on C9 equatorial; C18 on C17 axial | 1.22
3: C1-P2-C4-C5 -37°; C5-C6-N7-O8 61°; C6-N7-O8-H31 128°; C10-C11-O12-C13 -179°; C11-O12-C13-C14 168°; P2 on C4 equatorial; N7 on C6 axial; C11 on C6 equatorial; C10 on C9 equatorial; C18 on C17 axial | 3.38
4: C1-P2-C4-C5 -28°; C5-C6-N7-O8 49°; C6-N7-O8-H31 130°; C10-C11-O12-C13 180°; C11-O12-C13-C14 -90°; P2 on C4 equatorial; N7 on C6 axial; C11 on C6 equatorial; C10 on C9 equatorial; C18 on C17 axial; hydrogen bond N16-H···O20 2.29 Å | 3.53
5: C1-P2-C4-C5 73°; C5-C6-N7-O8 62°; C6-N7-O8-H31 128°; C10-C11-O12-C13 180°; C11-O12-C13-C14 -90°; P2 on C4 equatorial; N7 on C6 axial; C11 on C6 equatorial; C10 on C9 equatorial; C18 on C17 axial; hydrogen bond O20-H···N16 1.80 Å | 4.23